**Calculated geometry of CS(=O)(=O)[C@@]1(C=O)CC[C@H](Cl)N1, C6H10ClNO3S (isolated molecules, Å, at the energy minimum)**

Rotational constants (GHz): 1.310, 0.551, 0.476

22
CS(=O)(=O)[C@@]1(C=O)CC[C@H](Cl)N1 C6H10ClNO3S
C -1.23 1.98 -1.35
S -1.23 0.22 -1.22
O -0.47 -0.32 -2.31
O -2.58 -0.23 -0.99
C -0.32 -0.10 0.32
C -1.24 0.29 1.47
O -1.05 1.29 2.12
C 0.07 -1.59 0.32
C 1.54 -1.54 -0.10
C 2.02 -0.24 0.51
Cl 2.37 -0.52 2.29
N 0.92 0.65 0.32
H -1.68 2.41 -0.46
H -0.21 2.32 -1.49
H -1.83 2.20 -2.23
H -2.09 -0.38 1.66
H -0.55 -2.18 -0.34
H -0.03 -1.98 1.33
H 2.12 -2.40 0.24
H 1.61 -1.46 -1.19
H 2.94 0.15 0.12
H 0.89 1.43 0.96